Vibrations, computed (gas phase, harmonic)

CC(C)(C)[C@@H]1CC[C@@H]1C(N)=O, C9H17NO:

Vibrational wavenumbers, cm⁻¹: 61, 85, 122, 138, 202, 223, 232, 249, 270, 281, 297, 319, 357, 379, 407, 460, 513, 564, 586, 664, 741, 751, 812, 832, 916, 947, 950, 956, 958, 975, 1005, 1023, 1058, 1069, 1087, 1106, 1123, 1199, 1229, 1252, 1256, 1271, 1272, 1280, 1296, 1314, 1385, 1396, 1404, 1430, 1433, 1475, 1486, 1489, 1492, 1500, 1512, 1517, 1523, 1624, 1757, 3015, 3021, 3024, 3038, 3063, 3073, 3078, 3095, 3100, 3102, 3106, 3109, 3133, 3139, 3149, 3605, 3746
Zero-point energy: 157.4 kcal/mol
Entropy at 298.15 K (vibrations below 60 cm^-1 counted as 60): 448.3 J/(mol K)
Rotational constants (GHz): 1.505, 0.948, 0.765

CC(C)(C)[C@@H]1CC[C@H]1C(N)=O, C9H17NO:

Vibrational wavenumbers, cm⁻¹: 34, 43, 89, 153, 174, 180, 223, 244, 270, 273, 295, 325, 334, 381, 386, 482, 506, 570, 588, 638, 720, 769, 812, 847, 929, 948, 950, 952, 958, 994, 1007, 1013, 1055, 1063, 1093, 1108, 1130, 1213, 1228, 1249, 1258, 1263, 1270, 1272, 1308, 1312, 1386, 1400, 1403, 1429, 1440, 1485, 1488, 1491, 1492, 1509, 1512, 1514, 1524, 1625, 1760, 3021, 3023, 3030, 3046, 3064, 3068, 3074, 3095, 3098, 3101, 3102, 3106, 3109, 3121, 3140, 3606, 3750
Zero-point energy: 157.1 kcal/mol
Entropy at 298.15 K (vibrations below 60 cm^-1 counted as 60): 457.9 J/(mol K)
Rotational constants (GHz): 1.568, 0.816, 0.688

CC(C)(C)[C@@H]1CC[C@@H]1C=O, C9H16O:

Vibrational wavenumbers, cm⁻¹: 52, 85, 132, 184, 233, 241, 254, 284, 294, 320, 354, 359, 389, 444, 487, 546, 637, 741, 827, 886, 900, 942, 949, 951, 961, 969, 1000, 1005, 1031, 1063, 1083, 1112, 1152, 1210, 1232, 1249, 1259, 1266, 1271, 1283, 1313, 1339, 1388, 1401, 1407, 1433, 1433, 1488, 1491, 1492, 1494, 1510, 1513, 1519, 1526, 1768, 2909, 3022, 3023, 3026, 3036, 3065, 3070, 3098, 3099, 3101, 3105, 3107, 3108, 3118, 3124, 3134
Zero-point energy: 146.2 kcal/mol
Entropy at 298.15 K (vibrations below 60 cm^-1 counted as 60): 424.5 J/(mol K)
Rotational constants (GHz): 1.733, 1.138, 0.863

CC(C)(C)[C@@H]1CC[C@H]1C=O, C9H16O:

Vibrational wavenumbers, cm⁻¹: 41, 60, 109, 178, 213, 237, 261, 280, 285, 312, 339, 367, 392, 423, 507, 518, 613, 746, 832, 848, 904, 949, 950, 957, 960, 968, 1004, 1020, 1051, 1070, 1097, 1119, 1153, 1217, 1230, 1254, 1260, 1264, 1271, 1280, 1309, 1333, 1388, 1401, 1405, 1419, 1431, 1485, 1490, 1492, 1493, 1508, 1514, 1516, 1525, 1771, 2886, 3005, 3021, 3024, 3034, 3058, 3069, 3096, 3100, 3101, 3102, 3104, 3108, 3115, 3124, 3136
Zero-point energy: 146.0 kcal/mol
Entropy at 298.15 K (vibrations below 60 cm^-1 counted as 60): 431.5 J/(mol K)
Rotational constants (GHz): 1.776, 1.031, 0.788

CC(C)(C)[C@@H]1CC[C@@H]1O, C8H16O:

Vibrational wavenumbers, cm⁻¹: 105, 153, 187, 224, 249, 259, 280, 301, 311, 342, 378, 388, 421, 466, 592, 666, 722, 764, 863, 920, 948, 950, 953, 960, 980, 1007, 1037, 1056, 1073, 1109, 1154, 1197, 1233, 1241, 1259, 1267, 1277, 1286, 1296, 1324, 1376, 1394, 1400, 1426, 1434, 1483, 1486, 1494, 1497, 1508, 1514, 1518, 1532, 3020, 3023, 3026, 3032, 3041, 3073, 3080, 3092, 3096, 3100, 3105, 3122, 3126, 3132, 3141, 3847
Zero-point energy: 143.4 kcal/mol
Entropy at 298.15 K (vibrations below 60 cm^-1 counted as 60): 398.4 J/(mol K)
Rotational constants (GHz): 2.240, 1.419, 1.139

CC(C)(C)[C@@H]1CC[C@@H]1OC(F)(F)F, C9H15F3O:

Vibrational wavenumbers, cm⁻¹: 22, 62, 89, 118, 163, 189, 223, 243, 251, 286, 301, 330, 344, 376, 396, 423, 468, 486, 524, 609, 631, 682, 708, 738, 786, 870, 895, 933, 950, 952, 958, 964, 992, 1013, 1041, 1066, 1102, 1123, 1148, 1186, 1208, 1234, 1248, 1260, 1267, 1271, 1294, 1299, 1317, 1318, 1377, 1401, 1404, 1419, 1433, 1483, 1488, 1493, 1498, 1508, 1515, 1519, 1531, 3027, 3031, 3036, 3054, 3080, 3086, 3089, 3097, 3100, 3104, 3109, 3131, 3134, 3140, 3152
Zero-point energy: 147.0 kcal/mol
Entropy at 298.15 K (vibrations below 60 cm^-1 counted as 60): 473.1 J/(mol K)
Rotational constants (GHz): 1.392, 0.498, 0.439